Calculated conformers (isolated molecules, atoms numbered as in the SMILES, hydrogens last, machine-learned potential, ±0.4 kJ/mol):

Cc1cnnc(S[C@@H]2CCS[C@H](CSc3ccccn3)C2)n1:

conformer	shape	relative energy (kJ/mol)
1	N5-C6-S7-C8 4°; C6-S7-C8-C9 -162°; S11-C12-C13-S14 87°; C12-C13-S14-C15 71°; C13-S14-C15-C16 -177°; S7 on C8 equatorial; C13 on C12 equatorial	0.0
2	N5-C6-S7-C8 177°; C6-S7-C8-C9 -76°; S11-C12-C13-S14 174°; C12-C13-S14-C15 -78°; C13-S14-C15-C16 178°; S7 on C8 equatorial; C13 on C12 equatorial	5.8
3	N5-C6-S7-C8 177°; C6-S7-C8-C9 -77°; S11-C12-C13-S14 170°; C12-C13-S14-C15 179°; C13-S14-C15-C16 -180°; S7 on C8 equatorial; C13 on C12 equatorial	13.8
4	N5-C6-S7-C8 177°; C6-S7-C8-C9 68°; S11-C12-C13-S14 -60°; C12-C13-S14-C15 -168°; C13-S14-C15-C16 179°; S7 on C8 equatorial; C13 on C12 equatorial	21.1
5	N5-C6-S7-C8 6°; C6-S7-C8-C9 -165°; S11-C12-C13-S14 171°; C12-C13-S14-C15 -78°; C13-S14-C15-C16 177°	22.2

NC(=O)COCC1CC1:

conformer	shape	relative energy (kJ/mol)
1	H10-N1-C2-O3 178°; N1-C2-C4-O5 5°; C2-C4-O5-C6 -178°; C4-O5-C6-C7 -177°; O5-C6-C7-C8 -82°	0.0
2	H10-N1-C2-O3 -1°; N1-C2-C4-O5 0°; C2-C4-O5-C6 -172°; C4-O5-C6-C7 -68°; O5-C6-C7-C8 162°	1.1
3	H10-N1-C2-O3 -173°; N1-C2-C4-O5 16°; C2-C4-O5-C6 83°; C4-O5-C6-C7 -173°; O5-C6-C7-C8 154°	1.4
4	H10-N1-C2-O3 174°; N1-C2-C4-O5 -17°; C2-C4-O5-C6 -82°; C4-O5-C6-C7 175°; O5-C6-C7-C8 151°	3.2
5	H10-N1-C2-O3 177°; N1-C2-C4-O5 4°; C2-C4-O5-C6 -179°; C4-O5-C6-C7 -179°; O5-C6-C7-C8 35°	3.5

CCOC(=O)c1nnc(OCC)c2nnc(C(F)(F)F)nc12:

conformer	shape	relative energy (kJ/mol)
1	C1-C2-O3-C4 -81°; C2-O3-C4-O5 -5°; O3-C4-C6-N7 114°; N8-C9-O10-C11 0°; C9-O10-C11-C12 -180°	0.0
2	C1-C2-O3-C4 -179°; C2-O3-C4-O5 2°; O3-C4-C6-N7 61°; N8-C9-O10-C11 0°; C9-O10-C11-C12 -180°	0.5
3	C1-C2-O3-C4 83°; C2-O3-C4-O5 3°; O3-C4-C6-N7 61°; N8-C9-O10-C11 1°; C9-O10-C11-C12 179°	0.6
4	C1-C2-O3-C4 -81°; C2-O3-C4-O5 -5°; O3-C4-C6-N7 118°; N8-C9-O10-C11 -1°; C9-O10-C11-C12 -81°	1.9
5	C1-C2-O3-C4 174°; C2-O3-C4-O5 3°; O3-C4-C6-N7 -120°; N8-C9-O10-C11 0°; C9-O10-C11-C12 81°	2.6